Calculated bonds broken and formed (gas phase, 298.15 K, bond dissociation enthalpies in kJ/mol, machine-learned potential, ±2 kJ/mol):

CNC(=O)C(N)CF + hydrogen fluoride (F) -> fluoromethane (CF) + NC(=O)C(N)CF
Broken: C-N in CNC(=O)C(N)CF 409.5, F-H in hydrogen fluoride (F) 570.3
Formed: C-F in fluoromethane (CF) 461.5, N-H in NC(=O)C(N)CF 481.0
ΔH = 979.8 - 942.5 = 37.3 kJ/mol